Computed conformers (isolated molecules, atoms numbered as in the SMILES, hydrogens last, ±0.1 kcal/mol):

CCO[C@@H]1C[C@H](Oc2ncc(NC)cc2OC(F)(F)F)NCN1:

| conformer | shape | energy above the lowest (kcal/mol) |
| --- | --- | --- |
| 1 | C1-C2-O3-C4 -109°; C2-O3-C4-C5 -171°; C5-C6-O7-C8 166°; C6-O7-C8-N9 6°; C10-C11-N12-C13 -163°; O3 on C4 equatorial; O7 on C6 equatorial | 0.00 |
| 2 | C1-C2-O3-C4 -108°; C2-O3-C4-C5 -171°; C5-C6-O7-C8 83°; C6-O7-C8-N9 -4°; C10-C11-N12-C13 16°; O3 on C4 equatorial; O7 on C6 equatorial | 1.74 |
| 3 | C1-C2-O3-C4 -179°; C2-O3-C4-C5 -171°; C5-C6-O7-C8 83°; C6-O7-C8-N9 -3°; C10-C11-N12-C13 -15° | 3.87 |
| 4 | C1-C2-O3-C4 68°; C2-O3-C4-C5 40°; C5-C6-O7-C8 167°; C6-O7-C8-N9 5°; C10-C11-N12-C13 15°; O3 on C4 equatorial; O7 on C6 equatorial | 4.54 |
| 5 | C1-C2-O3-C4 179°; C2-O3-C4-C5 -172°; C5-C6-O7-C8 66°; C6-O7-C8-N9 23°; C10-C11-N12-C13 -162° | 5.03 |

CC(=O)Nc1ccc(-c2ccccc2)s1:

| conformer | shape | energy above the lowest (kcal/mol) |
| --- | --- | --- |
| 1 | C1-C2-N4-C5 -177°; C2-N4-C5-C6 178°; C7-C8-C9-C10 26° | 0.00 |
| 2 | C1-C2-N4-C5 -178°; C2-N4-C5-C6 0°; C7-C8-C9-C10 26° | 1.09 |
| 3 | C1-C2-N4-C5 -2°; C2-N4-C5-C6 92°; C7-C8-C9-C10 25° | 1.78 |
| 4 | C1-C2-N4-C5 -1°; C2-N4-C5-C6 4°; C7-C8-C9-C10 151° | 4.10 |